Isomers (computed, gas phase, 298.15 K)

C4H7BrO3S (±1.7 kJ/mol)

isomer,ΔH relative to the lowest isomer listed (kJ/mol)
C[S@](=O)COC(=O)CBr,80
CS(=O)(=O)[C@H](Br)CC=O,62
C[S@](=O)C[C@H](Br)C(=O)O,23
CS[C@H](O)C(=O)OCBr,13
CSCOC(=O)OCBr,2
CSCOC(=O)[C@H](O)Br,0

C8H7N (±1.7 kJ/mol)

isomer,ΔH relative to the lowest isomer listed (kJ/mol)
C#CC[C@H]1C=C1CC#N,289
C#CCCC#CCC#N,218
CC#CC=C=CCC#N,194
C#CC(=C)/C=C/CC#N,136
C#Cc1ccc(C=C)[nH]1,74
C#CCc1ccccn1,30
C#Cc1ccc(C)cn1,26
C#Cc1cccc(N)c1,0

C19H15N3 (±4 kJ/mol)

isomer,ΔH relative to the lowest isomer listed (kJ/mol)
C[C@H](c1ccccn1)c1cncc(C#Cc2ccccc2)n1,193
c1cnc2ncc(CNc3cccc4ccccc34)cc2c1,6
CN(c1ccccc1)c1cc2ccccc2c2ncncc12,0

C8H11NO2 (±0.9 kJ/mol)

isomer,ΔH relative to the lowest isomer listed (kJ/mol)
CC(=O)CC(=O)/N=C\C1CC1,5
CC(=O)CC(=O)/N=C/C1CC1,0